Computed geometry (isolated molecules, Å, at the energy minimum)

**COC(=O)c1ccc2cc(C(C)(C)C)oc2c1, C14H16O3**

Rotational constants (GHz): 1.257, 0.211, 0.188

33
COC(=O)c1ccc2cc(C(C)(C)C)oc2c1
H 1.670 0.400 2.569
H -2.877 -0.335 1.893
O -0.040 0.755 -4.434
C -0.109 0.958 -5.847
C -1.238 -2.466 2.463
H -1.741 -2.581 1.505
H 3.036 1.911 -2.258
H -2.210 0.799 3.073
H 3.238 1.595 0.203
H 0.714 0.450 -6.343
O 1.971 1.747 -4.493
C -1.004 -0.985 2.782
H -0.895 -1.299 4.906
H -1.060 0.538 -6.155
C 1.122 0.977 -2.400
O -0.697 -0.426 0.439
C 1.090 1.210 -3.865
H -1.860 -2.915 3.237
H -0.116 0.193 4.376
H 0.676 -1.367 4.104
C 1.047 0.234 1.708
C -0.285 -0.853 4.121
H -0.801 -0.009 -2.283
H -0.063 2.019 -6.080
C -2.351 -0.257 2.843
C -0.164 -0.376 1.705
C 0.069 0.338 -1.748
C 2.364 1.247 -0.328
C 1.319 0.607 0.345
H -2.974 -0.700 3.620
H -0.292 -3.007 2.423
C 2.253 1.424 -1.696
C 0.209 0.174 -0.385

**CC(=O)N/C=C(/C)C(C)(C)C, C9H17NO**

Rotational constants (GHz): 1.916, 0.599, 0.511

28
CC(=O)N/C=C(/C)C(C)(C)C
H -1.443 1.139 2.773
H -1.568 -0.620 2.874
H -2.499 1.415 -0.048
C -1.039 0.115 0.886
C 1.562 -0.299 -3.696
H 0.115 -0.130 -1.642
C 1.067 0.078 2.442
H -1.363 -2.028 0.831
H -1.079 2.260 0.577
C 0.480 0.023 1.056
C 1.350 -0.101 0.042
H 0.696 -0.733 3.071
H 0.820 1.012 2.949
H 1.714 0.690 -4.127
H 2.161 -1.007 -4.261
H -2.671 -1.081 0.113
N 1.064 -0.173 -1.324
C -1.751 0.244 2.236
H 2.151 -0.002 2.398
H -2.826 0.311 2.067
H -1.168 -1.340 -0.768
H 0.509 -0.559 -3.781
H 2.412 -0.160 0.226
O 3.230 -0.341 -1.984
H -0.973 1.367 -0.927
C -1.415 1.358 0.067
C -1.587 -1.154 0.219
C 2.051 -0.283 -2.269

**O=C(COc1ccccc1)SCS, C9H10O2S2**

Rotational constants (GHz): 1.496, 0.295, 0.289

23
O=C(COc1ccccc1)SCS
H -1.612 -2.430 -1.528
C -0.086 1.173 -1.601
H 1.686 -0.009 -0.248
H -0.808 4.564 0.921
C 1.191 -0.966 -0.321
C -0.163 1.918 -0.278
H -0.546 -4.416 -0.490
C -0.056 -3.454 -0.440
C 1.174 -3.328 0.203
H -0.169 2.590 2.351
C -0.659 -2.352 -1.024
H 2.737 -1.972 0.760
C -1.224 2.583 2.094
H -0.629 1.767 -2.335
H 0.960 1.114 -1.904
H 1.643 -4.188 0.657
O -0.712 -0.084 -1.573
O 0.594 2.823 -0.013
H -1.798 2.213 2.940
C -0.032 -1.110 -0.966
S -1.480 1.387 0.767
S -1.797 4.262 1.769
C 1.787 -2.086 0.259

**C#CCC(=C)/C=C\c1ccc(C)cc1, C14H14**

Rotational constants (GHz): 1.100, 0.417, 0.339

28
C#CCC(=C)/C=C\c1ccc(C)cc1
H -1.207 -1.693 4.206
C -0.592 -1.952 3.356
H 0.862 1.884 1.038
C 0.614 1.518 -2.334
C -0.612 -1.197 2.248
C 1.154 1.831 -1.088
C 1.529 -3.861 1.200
H -0.418 -1.559 0.150
C -1.653 0.922 1.277
H -1.128 0.764 -3.333
C 0.223 -1.543 1.034
C 0.933 -2.815 1.132
H 1.140 0.999 -4.352
C 0.424 1.640 0.079
H -2.163 0.031 3.069
H -2.428 0.433 -1.270
C -0.687 1.016 -2.377
C -0.871 1.122 0.035
C -1.506 -0.035 2.209
H 2.467 1.684 -3.411
H 0.033 -2.829 3.427
H 2.052 -4.782 1.258
C 1.396 1.741 -3.597
H -2.433 1.654 1.457
H 2.161 2.225 -1.029
H 0.949 -0.750 0.848
C -1.423 0.830 -1.214
H 1.184 2.725 -4.017

**N#Cc1nc(CCC[C@@]23CCC[C@@H]2[C@@H](B(O)O)SC3)no1, C13H18BN3O3S**

Rotational constants (GHz): 0.522, 0.205, 0.184

39
N#Cc1nc(CCC[C@@]23CCC[C@@H]2[C@@H](B(O)O)SC3)no1
N -0.585 -1.155 3.245
C -0.572 -2.091 2.231
H 0.583 -3.522 1.213
H -1.981 1.409 1.398
H 2.547 1.718 -3.475
N -2.974 0.336 5.355
C -2.467 -0.321 4.550
H 1.956 -0.032 1.060
C 1.033 -0.153 0.484
O -2.525 -0.901 -0.674
H 2.651 -0.508 -1.585
H -0.066 -1.784 -0.423
H -1.976 1.647 -1.860
H 2.033 0.064 -3.721
H -2.942 -1.478 -0.027
N -1.747 -2.602 1.966
H 1.569 2.890 -0.960
H 1.509 -2.332 2.132
H 0.355 2.425 -2.851
C 1.926 0.925 -3.062
H 3.196 1.124 -1.263
C 0.820 -1.635 0.194
C 0.449 1.345 -2.973
C -1.310 1.275 -1.077
B -2.118 0.280 -0.138
O -2.385 0.560 1.168
H 1.533 2.339 0.719
C 1.110 0.766 -0.739
C 2.349 0.539 -1.622
H 1.669 -2.038 -0.361
H 0.234 0.208 1.138
H -0.271 -0.403 -1.953
C 0.653 -2.467 1.472
H -0.120 1.069 -3.860
C 1.065 2.228 -0.258
C -0.071 0.644 -1.717
S -0.683 2.731 -0.147
O -2.609 -1.965 2.861
C -1.839 -1.133 3.558